**Reaction enthalpies from bond strengths (computed, isolated molecules, 298.15 K, bond dissociation enthalpies in kJ/mol, ±2 kJ/mol)**

C#CN1CCC(C(F)(F)F)CC1=O + chloromethane (CCl) -> CC(F)(F)F + C#CN1CCC(Cl)CC1=O: ΔH -18 kJ/mol
  broken: C-C in C#CN1CCC(C(F)(F)F)CC1=O 412, C-Cl in chloromethane (CCl) 350
  formed: C-C in CC(F)(F)F 430, C-Cl in C#CN1CCC(Cl)CC1=O 350

C#CN1CCC(C)CC1=O + hydrogen sulfide (S) -> methanethiol (CS) + C#CN1CCCCC1=O: ΔH 29 kJ/mol
  broken: C-C in C#CN1CCC(C)CC1=O 373, S-H in hydrogen sulfide (S) 380
  formed: C-S in methanethiol (CS) 311, C-H in C#CN1CCCCC1=O 413

C#CN1CCC(C=C)CC1=O + bromine (BrBr) -> bromoacetylene (C#CBr) + C=CC1CCN(Br)C(=O)C1: ΔH 76 kJ/mol
  broken: C-N in C#CN1CCC(C=C)CC1=O 508, Br-Br in bromine (BrBr) 192
  formed: C-Br in bromoacetylene (C#CBr) 399, N-Br in C=CC1CCN(Br)C(=O)C1 225